**Effects of one substituent (calculated, gas phase, 298.15 K, from a machine-learned potential, ±0.03 eV)**

Bond dissociation enthalpy

substituent: molecule | product | bond dissociation enthalpy (eV)
- chloro: O=C(NCBr)OCCl | [NH]C(=O)OCCl + [CH2]Br | 4.163
- formyl: O=CCOC(=O)NCBr | [NH]C(=O)OCC=O + [CH2]Br | 4.146
- amino: NCOC(=O)NCBr | [NH]C(=O)OCN + [CH2]Br | 4.133
- hydroxymethyl: O=C(NCBr)OCCO | [NH]C(=O)OCCO + [CH2]Br | 4.215
- H: COC(=O)NCBr | COC([NH])=O + [CH2]Br | 4.189
- dimethylamino: CN(C)COC(=O)NCBr | CN(C)COC([NH])=O + [CH2]Br | 4.158
- carbamoyl: NC(=O)COC(=O)NCBr | [NH]C(=O)OCC(N)=O + [CH2]Br | 4.203
- acetyl: CC(=O)COC(=O)NCBr | CC(=O)COC([NH])=O + [CH2]Br | 4.175

Deprotonation enthalpy

substituent: molecule | product | deprotonation enthalpy (eV)
- phenyl: CN(C)CC(=O)NCc1ccccc1 | CN(C)CC(=O)[N-]Cc1ccccc1 | 15.456
- dimethylamino: CN(C)CNC(=O)CN(C)C | CN(C)C[N-]C(=O)CN(C)C | 15.546
- methoxy: COCNC(=O)CN(C)C | COC[N-]C(=O)CN(C)C | 15.499
- trifluoromethyl: CN(C)CC(=O)NCC(F)(F)F | CN(C)CC(=O)[N-]CC(F)(F)F | 15.156
- cyclopropyl: CN(C)CC(=O)NCC1CC1 | CN(C)CC(=O)[N-]CC1CC1 | 15.626
- hydroxymethyl: CN(C)CC(=O)NCCO | CN(C)CC(=O)[N-]CCO | 15.268
- acetoxy: CC(=O)OCNC(=O)CN(C)C | CC(=O)OC[N-]C(=O)CN(C)C | 15.387
- hydroxy: CN(C)CC(=O)NCO | CN(C)CC(=O)[N-]CO | 15.341

Proton affinity

substituent: molecule | product | proton affinity (eV)
- 4-(trifluoromethyl)phenyl: NC(=O)CC(=O)NCc1ccc(C(F)(F)F)cc1 | NC(=O)CC(=[OH+])NCc1ccc(C(F)(F)F)cc1 | 9.496
- benzyl: NC(=O)CC(=O)NCCc1ccccc1 | NC(=O)CC(=[OH+])NCCc1ccccc1 | 9.805
- trifluoromethyl: NC(=O)CC(=O)NCC(F)(F)F | NC(=O)CC(=[OH+])NCC(F)(F)F | 9.300
- tert-butyl: CC(C)(C)CNC(=O)CC(N)=O | CC(C)(C)CNC(=[OH+])CC(N)=O | 9.676
- methylthio: CSCNC(=O)CC(N)=O | CSCNC(=[OH+])CC(N)=O | 9.443
- hydroxy: NC(=O)CC(=O)NCO | NC(=O)CC(=[OH+])NCO | 9.436
- nitro: NC(=O)CC(=O)NC[N+](=O)[O-] | NC(=O)CC(=[OH+])NC[N+](=O)[O-] | 9.074
- mercapto: NC(=O)CC(=O)NCS | NC(=O)CC(=[OH+])NCS | 9.438